Enthalpies of homolysis, computed (gas phase, 298.15 K, machine-learned potential, ±2 kJ/mol)

**CC(=O)CCC(=O)NCc1ccc(Cl)cc1**

bond	radicals formed	enthalpy of homolysis (kJ/mol)
C-C	methyl radical, [CH3] + O=[C]CCC(=O)NCc1ccc(Cl)cc1	365
C-C	acetyl radical, C[C]=O + [CH2]CC(=O)NCc1ccc(Cl)cc1	367
C-C	[CH2]C(C)=O + [CH2]C(=O)NCc1ccc(Cl)cc1	354
C-C	[CH2]CC(C)=O + O=[C]NCc1ccc(Cl)cc1	385
C-N	CC(=O)CC[C]=O + [NH]Cc1ccc(Cl)cc1	419
C-N	CC(=O)CCC([NH])=O + [CH2]c1ccc(Cl)cc1	357
C-C	[CH2]NC(=O)CCC(C)=O + Clc1cc[c]cc1	411
C-Cl	CC(=O)CCC(=O)NCc1cc[c]cc1 + chlorine atom, [Cl]	407
C-H	[CH2]C(=O)CCC(=O)NCc1ccc(Cl)cc1 + hydrogen atom, [H]	405
C-H	CC(=O)[CH]CC(=O)NCc1ccc(Cl)cc1 + hydrogen atom, [H]	385
C-H	CC(=O)C[CH]C(=O)NCc1ccc(Cl)cc1 + hydrogen atom, [H]	408
N-H	CC(=O)CCC(=O)[N]Cc1ccc(Cl)cc1 + hydrogen atom, [H]	454
C-H	CC(=O)CCC(=O)N[CH]c1ccc(Cl)cc1 + hydrogen atom, [H]	346
C-H	CC(=O)CCC(=O)NCc1[c]cc(Cl)cc1 + hydrogen atom, [H]	477
C-H	CC(=O)CCC(=O)NCc1c[c]c(Cl)cc1 + hydrogen atom, [H]	478

**CC(=O)CCNC(=O)CC1CCC1**

bond	radicals formed	enthalpy of homolysis (kJ/mol)
C-C	methyl radical, [CH3] + O=[C]CCNC(=O)CC1CCC1	359
C-C	acetyl radical, C[C]=O + [CH2]CNC(=O)CC1CCC1	366
C-C	[CH2]C(C)=O + [CH2]NC(=O)CC1CCC1	339
C-N	[CH2]CC(C)=O + [NH]C(=O)CC1CCC1	413
C-N	CC(=O)CC[NH] + O=[C]CC1CCC1	415
C-C	CC(=O)CCN[C]=O + [CH2]C1CCC1	368
C-C	[CH2]C(=O)NCCC(C)=O + [CH]1CCC1	367
C-H	[CH2]C(=O)CCNC(=O)CC1CCC1 + hydrogen atom, [H]	403
C-H	CC(=O)[CH]CNC(=O)CC1CCC1 + hydrogen atom, [H]	396
C-H	CC(=O)C[CH]NC(=O)CC1CCC1 + hydrogen atom, [H]	398
N-H	CC(=O)CC[N]C(=O)CC1CCC1 + hydrogen atom, [H]	461
C-H	CC(=O)CCNC(=O)[CH]C1CCC1 + hydrogen atom, [H]	393
C-H	CC(=O)CCNC(=O)C[C]1CCC1 + hydrogen atom, [H]	411
C-H	CC(=O)CCNC(=O)CC1[CH]CC1 + hydrogen atom, [H]	423
C-H	CC(=O)CCNC(=O)CC1C[CH]C1 + hydrogen atom, [H]	419

**CC(=O)CCNC(=O)CCCO**

bond	radicals formed	enthalpy of homolysis (kJ/mol)
C-C	methyl radical, [CH3] + O=[C]CCNC(=O)CCCO	353
C-C	acetyl radical, C[C]=O + [CH2]CNC(=O)CCCO	360
C-C	[CH2]C(C)=O + [CH2]NC(=O)CCCO	335
C-N	[CH2]CC(C)=O + [NH]C(=O)CCCO	417
C-N	CC(=O)CC[NH] + O=[C]CCCO	418
C-C	CC(=O)CCN[C]=O + [CH2]CCO	376
C-C	[CH2]C(=O)NCCC(C)=O + [CH2]CO	368
C-C	[CH2]CC(=O)NCCC(C)=O + [CH2]O	370
C-O	[CH2]CCC(=O)NCCC(C)=O + hydroxyl radical, [OH]	399
C-H	[CH2]C(=O)CCNC(=O)CCCO + hydrogen atom, [H]	402
C-H	CC(=O)[CH]CNC(=O)CCCO + hydrogen atom, [H]	399
C-H	CC(=O)C[CH]NC(=O)CCCO + hydrogen atom, [H]	388
N-H	CC(=O)CC[N]C(=O)CCCO + hydrogen atom, [H]	464
C-H	CC(=O)CCNC(=O)[CH]CCO + hydrogen atom, [H]	399
C-H	CC(=O)CCNC(=O)C[CH]CO + hydrogen atom, [H]	411
C-H	CC(=O)CCNC(=O)CC[CH]O + hydrogen atom, [H]	388
O-H	CC(=O)CCNC(=O)CCC[O] + hydrogen atom, [H]	439

**CC(=O)CCNC(=O)Cc1ccco1**

bond	radicals formed	enthalpy of homolysis (kJ/mol)
C-C	methyl radical, [CH3] + O=[C]CCNC(=O)Cc1ccco1	359
C-C	acetyl radical, C[C]=O + [CH2]CNC(=O)Cc1ccco1	364
C-C	[CH2]C(C)=O + [CH2]NC(=O)Cc1ccco1	337
C-N	[CH2]CC(C)=O + [NH]C(=O)Cc1ccco1	422
C-N	CC(=O)CC[NH] + O=[C]Cc1ccco1	425
C-C	CC(=O)CCN[C]=O + [CH2]c1ccco1	308
C-C	[CH2]C(=O)NCCC(C)=O + [c]1ccco1	457
C-H	[CH2]C(=O)CCNC(=O)Cc1ccco1 + hydrogen atom, [H]	404
C-H	CC(=O)[CH]CNC(=O)Cc1ccco1 + hydrogen atom, [H]	397
C-H	CC(=O)C[CH]NC(=O)Cc1ccco1 + hydrogen atom, [H]	404
N-H	CC(=O)CC[N]C(=O)Cc1ccco1 + hydrogen atom, [H]	466
C-H	CC(=O)CCNC(=O)[CH]c1ccco1 + hydrogen atom, [H]	346
C-H	CC(=O)CCNC(=O)Cc1[c]cco1 + hydrogen atom, [H]	503
C-H	CC(=O)CCNC(=O)Cc1c[c]co1 + hydrogen atom, [H]	502
C-H	CC(=O)CCNC(=O)Cc1cc[c]o1 + hydrogen atom, [H]	504